Computed vibrations (gas phase, harmonic)

C#C/C=C\C(=O)CC(C)=O, C8H8O2:

Vibrational wavenumbers, cm⁻¹: 48, 72, 76, 110, 138, 159, 243, 258, 338, 397, 413, 462, 506, 560, 639, 653, 666, 707, 782, 829, 861, 884, 945, 992, 1002, 1049, 1173, 1194, 1232, 1304, 1347, 1396, 1422, 1450, 1473, 1486, 1644, 1728, 1779, 2152, 3045, 3060, 3112, 3118, 3164, 3166, 3198, 3456
Zero-point energy: 85.6 kcal/mol
Entropy at 298.15 K (vibrations below 60 cm^-1 counted as 60): 429.8 J/(mol K)
Rotational constants (GHz): 1.524, 1.365, 0.860

CC[C@H]1CC[C@@H](C(F)F)CC1, C9H16F2:

Vibrational wavenumbers, cm⁻¹: 49, 77, 80, 180, 192, 210, 249, 270, 306, 367, 398, 408, 477, 486, 545, 616, 728, 758, 800, 815, 834, 914, 928, 953, 968, 1016, 1030, 1041, 1068, 1085, 1093, 1112, 1122, 1177, 1184, 1193, 1223, 1264, 1294, 1308, 1318, 1333, 1341, 1369, 1380, 1386, 1391, 1395, 1411, 1416, 1426, 1429, 1487, 1492, 1498, 1504, 1509, 1513, 1522, 3009, 3018, 3020, 3028, 3030, 3036, 3037, 3051, 3067, 3073, 3083, 3084, 3088, 3101, 3111, 3118
Zero-point energy: 151.4 kcal/mol
Entropy at 298.15 K (vibrations below 60 cm^-1 counted as 60): 432.9 J/(mol K)
Rotational constants (GHz): 1.931, 0.605, 0.582